Calculated effects of one substituent (gas phase, 298.15 K, ±0.5 kcal/mol)

Bond dissociation enthalpy

substituent	molecule	product	bond dissociation enthalpy (kcal/mol)
cyano	N#Cc1ccc(C#N)o1	N#Cc1[c]cc(C#N)o1 + [H]	121.8
carbamoyl	N#Cc1ccc(C(N)=O)o1	N#Cc1[c]cc(C(N)=O)o1 + [H]	121.3
2-thienyl	N#Cc1ccc(-c2cccs2)o1	N#Cc1[c]cc(-c2cccs2)o1 + [H]	121.1
H	2-cyanofuran (N#Cc1ccco1)	N#Cc1[c]cco1 + [H]	121.1
propynyl	CC#Cc1ccc(C#N)o1	CC#Cc1c[c]c(C#N)o1 + [H]	121.0
methoxy	COc1ccc(C#N)o1	COc1c[c]c(C#N)o1 + [H]	120.6
bromo	N#Cc1ccc(Br)o1	N#Cc1[c]cc(Br)o1 + [H]	121.0
chloromethyl	N#Cc1ccc(CCl)o1	N#Cc1[c]cc(CCl)o1 + [H]	121.2
methoxycarbonyl	COC(=O)c1ccc(C#N)o1	COC(=O)c1c[c]c(C#N)o1 + [H]	121.3
propargyl	C#CCc1ccc(C#N)o1	C#CCc1c[c]c(C#N)o1 + [H]	120.3
benzyl	N#Cc1ccc(Cc2ccccc2)o1	N#Cc1[c]cc(Cc2ccccc2)o1 + [H]	120.8
methoxymethyl	COCc1ccc(C#N)o1	COCc1c[c]c(C#N)o1 + [H]	120.7

substituent	molecule	product	bond dissociation enthalpy (kcal/mol)
methylsulfonyl	CC(=O)NCOC(=O)NCS(C)(=O)=O	CC(=O)NCOC([NH])=O + [CH2]S(C)(=O)=O	100.2
formyl	CC(=O)NCOC(=O)NCC=O	CC(=O)NCOC([NH])=O + [CH2]C=O	89.5
fluoro	CC(=O)NCOC(=O)NCF	CC(=O)NCOC([NH])=O + [CH2]F	102.9
dimethylamino	CC(=O)NCOC(=O)NCN(C)C	CC(=O)NCOC([NH])=O + [CH2]N(C)C	92.2
trifluoromethyl	CC(=O)NCOC(=O)NCC(F)(F)F	CC(=O)NCOC([NH])=O + [CH2]C(F)(F)F	98.3
cyano	CC(=O)NCOC(=O)NCC#N	CC(=O)NCOC([NH])=O + [CH2]C#N	86.2
phenyl	CC(=O)NCOC(=O)NCc1ccccc1	CC(=O)NCOC([NH])=O + [CH2]c1ccccc1	85.6
hydroxymethyl	CC(=O)NCOC(=O)NCCO	CC(=O)NCOC([NH])=O + [CH2]CO	99.1
acetoxy	CC(=O)NCOC(=O)NCOC(C)=O	CC(=O)NCOC([NH])=O + [CH2]OC(C)=O	100.7
ethynyl	C#CCNC(=O)OCNC(C)=O	C#C[CH2] + CC(=O)NCOC([NH])=O	83.4
ethyl	CCCNC(=O)OCNC(C)=O	[CH2]CC + CC(=O)NCOC([NH])=O	97.7
amino	CC(=O)NCOC(=O)NCN	CC(=O)NCOC([NH])=O + [CH2]N	94.0

Loss of hydrogen from the alcohol

substituent	molecule	product	reaction enthalpy (kcal/mol)
H	CC(=O)CC(C)O	CC(=O)CC(C)=O + [H][H]	17.0
ethynyl	C#CCC(O)CC(C)=O	C#CCC(=O)CC(C)=O + [H][H]	18.9
cyano	CC(=O)CC(O)CC#N	CC(=O)CC(=O)CC#N + [H][H]	19.5
fluoro	CC(=O)CC(O)CF	CC(=O)CC(=O)CF + [H][H]	18.9
tert-butyl	CC(=O)CC(O)CC(C)(C)C	CC(=O)CC(=O)CC(C)(C)C + [H][H]	15.8
methylsulfonyl	CC(=O)CC(O)CS(C)(=O)=O	CC(=O)CC(=O)CS(C)(=O)=O + [H][H]	18.9
methyl	CCC(O)CC(C)=O	CCC(=O)CC(C)=O + [H][H]	16.5
benzyl	CC(=O)CC(O)CCc1ccccc1	CC(=O)CC(=O)CCc1ccccc1 + [H][H]	17.5
aminomethyl	CC(=O)CC(O)CCN	CC(=O)CC(=O)CCN + [H][H]	16.7
methoxy	COCC(O)CC(C)=O	COCC(=O)CC(C)=O + [H][H]	18.3
carbamoyl	CC(=O)CC(O)CC(N)=O	CC(=O)CC(=O)CC(N)=O + [H][H]	19.0
cyclopropyl	CC(=O)CC(O)CC1CC1	CC(=O)CC(=O)CC1CC1 + [H][H]	17.1